Tautomers (computed, isolated molecules, 298.15 K, from a machine-learned potential, ±2 kJ/mol)

{"tautomer_a": "CC(C)(C)COC(O)C(O)C=N", "tautomer_b": "CC(C)(C)COC(=O)C(O)CN", "delta_h_a_to_b_kj_per_mol": -84, "delta_g_a_to_b_kj_per_mol": -85, "b_at_equilibrium": ">99"}
{"tautomer_a": "CC(C)(C)COC(O)=C(O)CN", "tautomer_b": "CC(C)(C)COC(=O)C(O)CN", "delta_h_a_to_b_kj_per_mol": -107, "delta_g_a_to_b_kj_per_mol": -106, "b_at_equilibrium": ">99"}
{"tautomer_a": "CC(C)(C)COC(O)C(=O)CN", "tautomer_b": "CC(C)(C)COC(=O)C(O)CN", "delta_h_a_to_b_kj_per_mol": -64, "delta_g_a_to_b_kj_per_mol": -60, "b_at_equilibrium": ">99"}
{"tautomer_a": "CC(C)(C)COC(O)C(O)=CN", "tautomer_b": "CC(C)(C)COC(=O)C(O)CN", "delta_h_a_to_b_kj_per_mol": -92, "delta_g_a_to_b_kj_per_mol": -91, "b_at_equilibrium": ">99"}